Geometry and vibrations, computed (gas phase, Å, at the energy minimum):

CC(=O)C[C@H](Cl)CCN, C6H12ClNO

21
CC(=O)C[C@H](Cl)CCN
H 1.7588 -2.9013 -2.7308
H -2.8371 0.9210 0.4536
C -0.1921 0.0821 0.0543
Cl -0.3706 0.9454 -1.5259
H 1.9204 -0.1929 -0.2321
N -2.5627 1.2537 1.3693
H 2.9208 -2.2098 -1.5641
O -0.1197 -2.5972 -1.0569
C -0.1227 1.0813 1.1911
H -0.0641 0.4991 2.1141
H -3.3133 1.8508 1.6869
H 0.7951 1.6666 1.1001
H -1.2975 2.7075 0.4300
H -1.0767 -0.5444 0.1346
H -1.2201 2.6118 2.1842
C 1.9682 -2.0627 -2.0747
C 0.8680 -1.8984 -1.0671
H 2.0527 -1.1421 -2.6540
C -1.3183 2.0163 1.2771
C 1.0375 -0.7989 -0.0292
H 1.1735 -1.2878 0.9395

Vibrational wavenumbers, cm⁻¹: 17, 56, 66, 104, 164, 168, 212, 248, 292, 347, 390, 401, 489, 538, 602, 640, 813, 828, 861, 898, 934, 977, 1017, 1061, 1086, 1096, 1143, 1177, 1196, 1225, 1236, 1304, 1325, 1361, 1379, 1399, 1410, 1429, 1463, 1471, 1475, 1484, 1513, 1668, 1780, 3020, 3031, 3038, 3040, 3082, 3089, 3099, 3108, 3127, 3166, 3506, 3591
Zero-point energy: 4.875 eV
Entropy at 298.15 K (vibrations below 60 cm^-1 counted as 60): 437.4 J/(mol K)
Rotational constants (GHz): 2.450, 0.718, 0.674

O=C(O)C[C@H](O)[C@H](O)[SiH3], C4H10O4Si

19
O=C(O)C[C@H](O)[C@H](O)[SiH3]
O -1.1110 -1.6488 2.4365
H -0.6260 -1.4661 -1.7437
H -0.8215 0.8729 1.2822
H -0.5806 -2.3631 2.8135
O 0.6272 -1.6626 1.0472
C -0.9163 0.1552 -0.7675
Si 1.4709 1.7400 -0.2277
H -1.5370 1.0086 -1.0531
H 1.3393 -1.1475 -0.5587
H 2.6794 2.1396 -0.9674
C -1.1359 -0.0222 0.7364
C 0.5079 0.4698 -1.2473
H 1.8512 1.1449 1.0693
C -0.4344 -1.1856 1.3772
O 1.2745 -0.7243 -1.4285
H 0.6254 2.9287 0.0227
O -1.4078 -0.9785 -1.4528
H -2.2027 -0.1374 0.9173
H 0.3975 0.8764 -2.2556

Vibrational wavenumbers, cm⁻¹: 39, 78, 124, 158, 163, 230, 246, 285, 347, 385, 449, 461, 537, 568, 628, 639, 683, 725, 746, 808, 862, 915, 936, 940, 959, 966, 1041, 1103, 1125, 1183, 1231, 1242, 1284, 1298, 1331, 1384, 1432, 1448, 1465, 1471, 1793, 2234, 2254, 2277, 3032, 3041, 3050, 3118, 3659, 3732, 3761
Zero-point energy: 3.959 eV
Entropy at 298.15 K (vibrations below 60 cm^-1 counted as 60): 419.4 J/(mol K)
Rotational constants (GHz): 1.822, 0.988, 0.860